# Computed reaction energies (gas phase, 298.15 K, machine-learned potential, ±0.7 kcal/mol)

reaction	type	ΔH (kcal/mol)	ΔG (kcal/mol)	log10 K
CC(=O)CC(F)Cl + methanol (CO) -> COC(C)(O)CC(F)Cl	addition of methanol to the carbonyl group	-10.7	3.3	-2.4
CC(=O)CC(F)Cl + hydrogen ([H][H]) -> CC(O)CC(F)Cl	hydrogenation of the C=O bond	-15.7	-6.5	4.8
CC(=O)CC(F)Cl -> CC(=O)C=CF + hydrogen chloride (Cl)	loss of hydrogen chloride	14.6	4.0	-2.9
CC(=O)CC(F)Cl + methylamine (CN) -> CN=C(C)CC(F)Cl + water (O)	imine formation with methylamine	-0.6	0.4	-0.3
CCC1CCN(C(N)=O)C(=O)C1 + water (O) -> CCC1CCN(C(=O)O)C(=O)C1 + ammonia (N)	hydrolysis of the C(=O)-N bond	1.3	1.9	-1.4
CCC1CCN(C(N)=O)C(=O)C1 + chlorine (ClCl) -> CCC1CCN(C(N)=O)C(=O)C1Cl + hydrogen chloride (Cl)	chlorination of a saturated carbon	-26.4	-25.4	18.6
CCC1CCN(C(N)=O)C(=O)C1 + chlorine (ClCl) -> CCC1CC(=O)N(C(N)=O)C(Cl)C1 + hydrogen chloride (Cl)	chlorination of a saturated carbon	-30.7	-30.0	22.0
CCC1CCN(C(N)=O)C(=O)C1 + methane (C) -> ethane (CC) + CC1CCN(C(N)=O)C(=O)C1	exchange of groups with methane	2.4	1.5	-1.1
C=CCNS(=O)(=O)CC=C + 1,3-butadiene (C=CC=C) -> C=CCNS(=O)(=O)CC1CC=CCC1	Diels-Alder reaction with 1,3-butadiene	-39.0	-23.4	17.2
C=CCNS(=O)(=O)CC=C + bromine (BrBr) -> C=CCNS(=O)(=O)CC(Br)CBr	addition of bromine to the C=C bond	-26.5	-13.9	10.2
C=CCNS(=O)(=O)CC=C + hydrogen bromide (Br) -> C=CCS(=O)(=O)NCCCBr	addition of hydrogen bromide to the C=C bond	-18.6	-6.9	5.1
C=CCNS(=O)(=O)CC=C + bromine (BrBr) -> C=CCS(=O)(=O)NCC(Br)CBr	addition of bromine to the C=C bond	-29.1	-17.1	12.6